Bond strengths, calculated (isolated molecules, 298.15 K, from a machine-learned potential, ±2 kJ/mol):

CS(=O)(=O)CC=NC[N+](=O)[O-]

bond: radicals formed | bond dissociation enthalpy (kJ/mol)
C-S: methyl radical ([CH3]) + O=[N+]([O-])CN=CC[S](=O)=O | 314.3
C-S: C[S](=O)=O + [CH2]C=NC[N+](=O)[O-] | 257.5
C-C: [CH2]S(C)(=O)=O + [CH]=NC[N+](=O)[O-] | 399.4
C-N: CS(=O)(=O)CC=[N] + [CH2][N+](=O)[O-] | 316.1
C-H: [CH2]S(=O)(=O)CC=NC[N+](=O)[O-] + hydrogen atom ([H]) | 437.9
C-H: CS(=O)(=O)[CH]C=NC[N+](=O)[O-] + hydrogen atom ([H]) | 399.6
C-H: CS(=O)(=O)C[C]=NC[N+](=O)[O-] + hydrogen atom ([H]) | 421.0
C-H: CS(=O)(=O)CC=N[CH][N+](=O)[O-] + hydrogen atom ([H]) | 369.9
C-N: [CH2]N=CCS(C)(=O)=O + O=[N+][O-] | 196.3

N#CCc1cnn[nH]1

C-C: [C]#N + [CH2]c1cnn[nH]1 | 442.3
C-C: [CH2]C#N + [c]1cnn[nH]1 | 428.0
C-H: N#C[CH]c1cnn[nH]1 + hydrogen atom ([H]) | 344.1
C-H: N#CCc1[c]nn[nH]1 + hydrogen atom ([H]) | 501.3
N-H: N#CCC1=CN=N[N]1 + hydrogen atom ([H]) | 452.1

COc1ccc(CCC=O)cc1

C-O: methyl radical ([CH3]) + [O]c1ccc(CCC=O)cc1 | 267.3
C-O: methoxy radical (C[O]) + O=CCCc1cc[c]cc1 | 425.6
C-C: COc1cc[c]cc1 + [CH2]CC=O | 432.3
C-C: [CH2]c1ccc(OC)cc1 + [CH2]C=O | 294.5
C-C: [CH2]Cc1ccc(OC)cc1 + formyl radical ([CH]=O) | 352.5
C-H: [CH2]Oc1ccc(CCC=O)cc1 + hydrogen atom ([H]) | 407.9
C-H: COc1[c]cc(CCC=O)cc1 + hydrogen atom ([H]) | 470.1
C-H: COc1c[c]c(CCC=O)cc1 + hydrogen atom ([H]) | 469.0
C-H: COc1ccc([CH]CC=O)cc1 + hydrogen atom ([H]) | 368.2
C-H: COc1ccc(C[CH]C=O)cc1 + hydrogen atom ([H]) | 377.9
C-H: COc1ccc(CC[C]=O)cc1 + hydrogen atom ([H]) | 372.5

CN(C)c1cccc(S(=O)(=O)NCC(N)=O)c1

C-N: methyl radical ([CH3]) + C[N]c1cccc(S(=O)(=O)NCC(N)=O)c1 | 302.0
C-N: C[N]C + NC(=O)CNS(=O)(=O)c1c[c]ccc1 | 403.7
C-S: CN(C)c1c[c]ccc1 + NC(=O)CN[S](=O)=O | 363.1
N-S: CN(C)c1cccc([S](=O)=O)c1 + [NH]CC(N)=O | 305.2
C-N: CN(C)c1cccc(S([NH])(=O)=O)c1 + [CH2]C(N)=O | 365.0
C-C: [CH2]NS(=O)(=O)c1cccc(N(C)C)c1 + N[C]=O | 350.3
C-N: CN(C)c1cccc(S(=O)(=O)NC[C]=O)c1 + amino radical ([NH2]) | 421.2
C-H: [CH2]N(C)c1cccc(S(=O)(=O)NCC(N)=O)c1 + hydrogen atom ([H]) | 381.2
C-H: CN(C)c1[c]ccc(S(=O)(=O)NCC(N)=O)c1 + hydrogen atom ([H]) | 467.2
C-H: CN(C)c1c[c]cc(S(=O)(=O)NCC(N)=O)c1 + hydrogen atom ([H]) | 471.1
C-H: CN(C)c1cc[c]c(S(=O)(=O)NCC(N)=O)c1 + hydrogen atom ([H]) | 485.3
N-H: CN(C)c1cccc(S(=O)(=O)[N]CC(N)=O)c1 + hydrogen atom ([H]) | 425.2
C-H: CN(C)c1cccc(S(=O)(=O)N[CH]C(N)=O)c1 + hydrogen atom ([H]) | 382.1
N-H: CN(C)c1cccc(S(=O)(=O)NCC([NH])=O)c1 + hydrogen atom ([H]) | 470.1
C-H: CN(C)c1[c]c(S(=O)(=O)NCC(N)=O)ccc1 + hydrogen atom ([H]) | 474.1

NCNCN

C-N: amino radical ([NH2]) + [CH2]NCN | 339.4
C-N: [CH2]N + [NH]CN | 325.1
N-H: [NH]CNCN + hydrogen atom ([H]) | 423.0
C-H: N[CH]NCN + hydrogen atom ([H]) | 384.9
N-H: NC[N]CN + hydrogen atom ([H]) | 393.9

O=S(=O)(Nc1ccnnc1)c1ccc2ccccc2n1

N-S: O=[S](=O)c1ccc2ccccc2n1 + [NH]c1ccnnc1 | 277.6
C-N: [NH]S(=O)(=O)c1ccc2ccccc2n1 + [c]1ccnnc1 | 437.8
C-S: O=[S](=O)Nc1ccnnc1 + [c]1ccc2ccccc2n1 | 336.4
N-H: O=S(=O)([N]c1ccnnc1)c1ccc2ccccc2n1 + hydrogen atom ([H]) | 412.4
C-H: O=S(=O)(Nc1[c]cnnc1)c1ccc2ccccc2n1 + hydrogen atom ([H]) | 474.2
C-H: O=S(=O)(Nc1c[c]nnc1)c1ccc2ccccc2n1 + hydrogen atom ([H]) | 456.7
C-H: O=S(=O)(Nc1[c]nncc1)c1ccc2ccccc2n1 + hydrogen atom ([H]) | 452.1
C-H: O=S(=O)(Nc1ccnnc1)c1[c]cc2ccccc2n1 + hydrogen atom ([H]) | 484.1
C-H: O=S(=O)(Nc1ccnnc1)c1c[c]c2ccccc2n1 + hydrogen atom ([H]) | 473.0
C-H: O=S(=O)(Nc1ccnnc1)c1ccc2[c]cccc2n1 + hydrogen atom ([H]) | 474.8
C-H: O=S(=O)(Nc1ccnnc1)c1ccc2c[c]ccc2n1 + hydrogen atom ([H]) | 474.4
C-H: O=S(=O)(Nc1ccnnc1)c1ccc2cc[c]cc2n1 + hydrogen atom ([H]) | 474.0
C-H: O=S(=O)(Nc1ccnnc1)c1ccc2ccc[c]c2n1 + hydrogen atom ([H]) | 481.9